**Geometry (computed, isolated molecules, Å, at the energy minimum)**

23
C7H13NOS
S 0.7736 -2.6285 0.7223
H 0.1482 -0.7571 2.0121
H 0.8080 -3.7600 -1.3372
C 0.3068 -2.8514 -1.0073
H -0.7703 -3.0228 -1.0668
C 0.0279 -0.3709 -1.4274
C -0.0907 -1.0712 0.9978
N -0.3170 1.2673 0.3191
H -1.1115 1.5453 -0.2281
O 0.9810 1.7212 2.1081
H 1.4167 0.1645 0.1327
H 1.7915 -1.5401 -1.8219
H -0.0796 4.1142 1.7628
H 0.4452 -1.8677 -2.9081
H -1.4331 3.5107 0.7830
C -0.7603 3.2821 1.6068
H 0.3286 0.4479 -2.0836
C 0.7081 -1.6629 -1.8678
C 0.3434 0.0101 0.0124
H -1.3434 3.1530 2.5167
C 0.0540 2.0319 1.3804
H -1.0580 -0.4855 -1.5287
H -1.1694 -1.2303 0.9225
SMILES: CC(=O)N[C@@H]1CCCSC1

45
C14H25N3OS2
H -5.1734 0.5390 2.0242
N -0.2015 -1.1200 0.6382
H -0.8623 -0.8496 1.3618
H -1.2778 4.9308 -1.0311
C -0.6123 -0.5426 -0.6344
H -4.7632 -0.8171 0.9853
H 1.2714 -3.2150 0.8603
C -1.2263 1.7347 0.3690
H 3.2495 -4.2476 -1.0414
N -2.6398 1.4087 0.3913
C 2.2537 -1.4530 0.2105
S -1.1470 1.4584 -2.3773
H 4.4953 -3.0256 -0.8974
S 3.0467 -1.2279 -2.5154
C -3.1822 0.5608 1.3011
C 2.4761 -2.1853 -1.0883
C -1.0085 3.2447 0.2688
H 0.0625 3.4355 0.3802
H -0.0138 -0.9789 -1.4353
H 1.2813 0.3011 1.2324
C 3.3976 -3.3650 0.9900
H 4.2385 -2.8462 1.4487
H 0.5557 1.2705 -0.7290
C -0.8154 3.2327 -2.2549
H 0.2656 3.3821 -2.2181
H -0.8338 1.3917 1.3266
H -5.0874 0.7749 0.2672
H 3.1763 -0.9237 0.4671
C -0.4993 0.9825 -0.7501
H 4.1359 -0.7234 -1.9217
H -3.1734 1.6191 -0.4352
H -1.1826 3.6694 -3.1821
H -1.5099 3.7239 1.1101
C 3.4876 -3.2901 -0.5820
H -1.6487 -0.8375 -0.8107
C 1.1400 -0.7688 1.0474
H 3.3836 -4.3937 1.3455
H 1.5562 -2.6569 -1.4342
H 0.8845 -1.9453 2.7789
C -4.6470 0.2564 1.1157
C 2.1109 -2.5903 1.1823
C -1.4879 3.8592 -1.0429
N 1.6376 -1.6016 2.1926
O -2.5420 0.0760 2.2248
H -2.5710 3.7531 -1.1386
SMILES: CC(=O)N[C@@H]1CCCS[C@@H]1CN[C@H]1N[C@@H]2CC[C@H](S)[C@@H]12

45
C14H25N3OS2
C -2.3215 1.9043 -2.0077
H 2.6748 -1.0860 1.5923
C 0.1228 2.1820 -2.0907
H -1.5538 -0.1882 -0.3213
H -1.4571 -2.5068 -0.1495
C 1.9475 -1.7071 2.1272
H 3.4017 -3.1567 2.7547
O -0.4941 -0.3514 3.6522
H 3.4188 -3.1543 0.2708
H -0.2070 2.2473 3.5797
C 0.5944 -1.5677 1.4249
C -0.2989 0.3369 2.6623
C -1.0546 1.3434 -2.6497
H -3.0281 1.1229 -1.7398
H -2.5381 3.4428 -0.4507
C 0.6366 -2.0378 -0.0284
H 0.3901 0.4426 0.7214
H -0.6444 4.1739 -1.8400
H 3.0125 -4.7615 0.8735
S 1.1415 -3.7815 -0.1305
C -0.5877 1.8196 2.6563
H -1.6660 1.9989 0.0402
H -0.1459 2.3311 1.8033
H 1.3762 -1.4476 -0.5806
H 1.7459 -3.7555 2.7565
N -1.2522 -0.6988 -1.1393
H 1.5442 0.7578 -1.4653
C -0.4822 3.2822 -1.2336
N 0.5796 1.0102 -1.2836
C -0.4172 0.1095 -1.9650
C 2.4577 -3.1380 2.2057
H -0.6076 -2.5801 -1.6824
H 1.8381 -1.2945 3.1294
S -3.1598 3.0934 -3.1079
C -0.7142 -1.9969 -0.7644
H -0.1434 -2.1677 1.9625
H -1.6666 1.9683 2.6407
H -1.1421 1.2453 -3.7276
C 2.6719 -3.7279 0.8237
N 0.1613 -0.1774 1.4928
C -1.8236 2.6925 -0.7866
H -3.3886 2.2446 -4.1162
H 0.1656 3.5466 -0.3982
H 0.8578 2.5335 -2.8116
H 0.0556 -0.5466 -2.6994
SMILES: CC(=O)N[C@@H]1CCCS[C@H]1CN[C@@H]1N[C@@H]2CC[C@@H](S)[C@H]12